Tautomers (calculated, isolated molecules, 298.15 K, ±0.014 to 0.04 eV):

| tautomer A | tautomer B | ΔH (A to B) (eV) | ΔG (A to B) (eV) | B at equilibrium (%) |
| --- | --- | --- | --- | --- |
| O=C(CC1CO1)NO | ON=C(O)CC1CO1 | 0.142 | 0.113 | 1 |
| O=C(CC1CO1)NO | O=NC(O)CC1CO1 | 1.115 | 1.087 | <1 |
| O=C(CC1CO1)NO | ONC(O)=CC1CO1 | 0.824 | 0.822 | <1 |
| C=CCC(=O)NCC(C)=O | C=CCC(O)=NCC(C)=O | 0.607 | 0.661 | <1 |
| C=CCC(=O)NCC(C)=O | C=CCC(=O)NCC(=C)O | 0.457 | 0.527 | <1 |
| C=CCC(=O)NCC(C)=O | C=CCC(O)=NC=C(C)O | 0.755 | 0.813 | <1 |
| C=CCC(=O)NCC(C)=O | C=CC=C(O)NCC(=C)O | 1.387 | 1.468 | <1 |
| COC(=O)COC(=O)C(N)SC | COC(O)=COC(=O)C(N)SC | 1.129 | 1.130 | <1 |
| COC(=O)COC(=O)C(N)SC | COC(=O)COC(O)=C(N)SC | 0.943 | 0.946 | <1 |
| COC(=O)COC(=O)C(N)SC | COC(O)=COC(O)C(=N)SC | 1.819 | 1.834 | <1 |
| COC(=O)COC(=O)C(N)SC | COC(O)=COC(O)=C(N)SC | 1.953 | 1.984 | <1 |
| Cc1ccc(C(C)(C)C)cc1Oc1ccc(C=O)nc1N | Cc1ccc(C(C)(C)C)cc1Oc1ccc(C=O)[nH]c1=N | 0.495 | 0.500 | <1 |
| O=[N+]([O-])CCCO | [O-][N+](O)=CCCO | 0.493 | 0.515 | <1 |
| CC(=O)NC(C(=O)NC1(Br)CCCCN1)C(F)F | C=C(O)NC(=C(O)NC1(Br)CCCCN1)C(F)F | 2.160 | 2.180 | <1 |
| CC(=O)NC(C(=O)NC1(Br)CCCCN1)C(F)F | CC(O)=NC(=C(O)NC1(Br)CCCCN1)C(F)F | 1.413 | 1.470 | <1 |
| CC(=O)NC(C(=O)NC1(Br)CCCCN1)C(F)F | C=C(O)NC(C(O)=NC1(Br)CCCCN1)C(F)F | 1.892 | 1.918 | <1 |
| CC(=O)NC(C(=O)NC1(Br)CCCCN1)C(F)F | CC(=O)NC(C(O)=NC1(Br)CCCCN1)C(F)F | 0.695 | 0.705 | <1 |
| COC(=O)C(Cl)Cl | COC(O)=C(Cl)Cl | 1.042 | 1.038 | <1 |
| CN(C)CNC(=O)C(N)[N+](=O)[O-] | CN(C)CNC(O)C(=N)[N+](=O)[O-] | 1.083 | 1.128 | <1 |
| CN(C)CNC(=O)C(N)[N+](=O)[O-] | CN(C)CNC(=O)C(N)=[N+]([O-])O | 0.108 | 0.118 | 1 |
| CN(C)CNC(=O)C(N)[N+](=O)[O-] | CN(C)CN=C(O)C(N)=[N+]([O-])O | 0.726 | 0.742 | <1 |
| CN(C)CNC(=O)C(N)[N+](=O)[O-] | CN(C)CNC(O)=C(N)[N+](=O)[O-] | 0.289 | 0.321 | <1 |
| C=C(C)C(O)C(=O)Cc1ccc(Cl)cc1 | C=C(C)C(=O)C(O)Cc1ccc(Cl)cc1 | -0.053 | -0.047 | 86 |
| C=C(C)C(O)C(=O)Cc1ccc(Cl)cc1 | CC(C)C(=O)C(=O)Cc1ccc(Cl)cc1 | -0.410 | -0.440 | >99 |
| C=C(C)C(O)C(=O)Cc1ccc(Cl)cc1 | CC(C)C(=O)C(O)=Cc1ccc(Cl)cc1 | -0.448 | -0.448 | >99 |
| C=C(C)C(O)C(=O)Cc1ccc(Cl)cc1 | C=C(C)C(O)=C(O)Cc1ccc(Cl)cc1 | 0.391 | 0.378 | <1 |
| O=C(NCCc1ccccc1)NCC1CC1 | OC(=NCCc1ccccc1)NCC1CC1 | 0.697 | 0.688 | <1 |
| O=C(NCCc1ccccc1)NCC1CC1 | OC(=NCC1CC1)NCCc1ccccc1 | 0.664 | 0.671 | <1 |
| C#CCCC(=O)OC(=O)CC | C#CCCC(=O)OC(O)=CC | 0.696 | 0.705 | <1 |
| C#CCCC(=O)OC(=O)CC | C#CCC=C(O)OC(O)=CC | 1.817 | 1.822 | <1 |
| C#CCCC(=O)OC(=O)CC | C#CCC=C(O)OC(=O)CC | 0.722 | 0.737 | <1 |